# Bonds broken and formed (calculated, gas phase, 298.15 K, bond dissociation enthalpies in kJ/mol, ±2 kJ/mol)

NCc1cc(N)cc(O)c1 + OO → Nc1cc(O)cc(CO)c1 + NO; broken C-N in NCc1cc(N)cc(O)c1 307, O-O in OO 210; formed C-O in Nc1cc(O)cc(CO)c1 342, N-O in NO 266; ΔH 517 - 608 = -91 kJ/mol